Computed conformers (isolated molecules, atoms numbered as in the SMILES, hydrogens last, ±0.4 kJ/mol):

**CN[C@@H]1[C@@H]([Si](C)(C)C)C[C@H]2O[C@@]12C#Cc1cnnnc1N**

conformer: shape | relative energy (kJ/mol)
1: C1-N2-C3-C4 -72°; C3-C4-Si5-C6 177°; N19-C20-N21-H41 -1°; hydrogen bond N21-H···N2 2.18 Å | 0.00
2: C1-N2-C3-C4 -148°; C3-C4-Si5-C6 -174°; N19-C20-N21-H41 173°; hydrogen bond N21-H···N2 2.26 Å | 6.85
3: C1-N2-C3-C4 -79°; C3-C4-Si5-C6 -180°; N19-C20-N21-H41 -170° | 9.76
4: C1-N2-C3-C4 -78°; C3-C4-Si5-C6 63°; N19-C20-N21-H41 -170° | 9.78
5: C1-N2-C3-C4 63°; C3-C4-Si5-C6 67°; N19-C20-N21-H41 12° | 13.49

**CN[C@@H]1[C@H]([Si](C)(C)C)C[C@@H]2O[C@@]21C#Cc1cnnnc1N**

1: C1-N2-C3-C4 -178°; C3-C4-Si5-C6 -70°; N19-C20-N21-H41 169° | 0.00
2: C1-N2-C3-C4 -89°; C3-C4-Si5-C6 75°; N19-C20-N21-H41 10° | 3.46
3: C1-N2-C3-C4 -163°; C3-C4-Si5-C6 -173°; N19-C20-N21-H41 12° | 5.25
4: C1-N2-C3-C4 -89°; C3-C4-Si5-C6 77°; N19-C20-N21-H41 12° | 6.85

**CC#C/C=C/Oc1ccccc1**

1: C4-C5-O6-C7 152°; C5-O6-C7-C8 153° | 0.00
2: C4-C5-O6-C7 -154°; C5-O6-C7-C8 31° | 0.00
3: C4-C5-O6-C7 0°; C5-O6-C7-C8 91° | 2.27

**CC#C/C=C\Oc1ccccc1**

1: C4-C5-O6-C7 -156°; C5-O6-C7-C8 31° | 0.00
2: C4-C5-O6-C7 158°; C5-O6-C7-C8 -30° | 0.02
3: C4-C5-O6-C7 157°; C5-O6-C7-C8 -30° | 0.03

**COc1ccccc1C(=O)[C@@H]1[C@@H](S)NCN[C@@H]1Cl**

1: C1-O2-C3-C4 0°; C7-C8-C9-O10 31°; C8-C9-C11-C12 176°; C11-C12-S13-H28 -58°; C9 on C11 equatorial; S13 on C12 equatorial; Cl18 on C17 axial | 0.00
2: C1-O2-C3-C4 -1°; C7-C8-C9-O10 25°; C8-C9-C11-C12 -178°; C11-C12-S13-H28 69°; C9 on C11 equatorial; S13 on C12 equatorial; Cl18 on C17 axial | 8.44
3: C1-O2-C3-C4 -2°; C7-C8-C9-O10 -29°; C8-C9-C11-C12 -132°; C11-C12-S13-H28 56°; C9 on C11 equatorial; S13 on C12 equatorial; Cl18 on C17 axial | 11.08
4: C1-O2-C3-C4 7°; C7-C8-C9-O10 27°; C8-C9-C11-C12 -102°; C11-C12-S13-H28 57°; C9 on C11 axial; S13 on C12 axial; Cl18 on C17 equatorial; hydrogen bond N16-H···O10 2.21 Å | 16.87
5: C1-O2-C3-C4 -3°; C7-C8-C9-O10 28°; C8-C9-C11-C12 178°; C11-C12-S13-H28 -57°; C9 on C11 equatorial; S13 on C12 equatorial; Cl18 on C17 axial | 18.36

**COc1ccccc1C(=O)[C@@H]1[C@H](S)NCN[C@H]1Cl**

1: C1-O2-C3-C4 -10°; C7-C8-C9-O10 -38°; C8-C9-C11-C12 -69°; C11-C12-S13-H28 -70°; C9 on C11 axial; S13 on C12 equatorial; Cl18 on C17 axial; hydrogen bond N16-H···O10 2.29 Å | 0.00
2: C1-O2-C3-C4 4°; C7-C8-C9-O10 26°; C8-C9-C11-C12 174°; C11-C12-S13-H28 -65°; C9 on C11 axial; S13 on C12 equatorial; Cl18 on C17 axial | 8.15
3: C1-O2-C3-C4 87°; C7-C8-C9-O10 -110°; C8-C9-C11-C12 -165°; C11-C12-S13-H28 -67°; C9 on C11 axial; S13 on C12 equatorial; Cl18 on C17 axial | 18.17
4: C1-O2-C3-C4 129°; C7-C8-C9-O10 -93°; C8-C9-C11-C12 -173°; C11-C12-S13-H28 -66°; C9 on C11 axial; S13 on C12 equatorial; Cl18 on C17 axial | 21.50
5: C1-O2-C3-C4 -91°; C7-C8-C9-O10 29°; C8-C9-C11-C12 173°; C11-C12-S13-H28 -65°; C9 on C11 axial; S13 on C12 equatorial; Cl18 on C17 axial | 22.41